Isomers of C6H8N2O2, computed (isolated molecules, 298.15 K, from a machine-learned potential, ±0.02 eV)

isomer	relative enthalpy (eV)
N#C[C@H]1COC(=O)[C@@H]1CN	0.000
C=C[C@H](N=C=O)NC(C)=O	0.051
N#CC[C@H]1N[C@@H]1CC(=O)O	0.608
CC(=O)NC#CCC(N)=O	0.693
CC(=O)N[C@H]1O[C@@H]1CC#N	0.872
C=C[C@H](NC(C)=O)OC#N	1.057
CC(=O)O[C@H]1C[N@]1CC#N	1.268
N#C[C@H]1CCC[C@@H]1ON=O	2.716